Isomers of C6H7F3O2 (computed, gas phase, 298.15 K, ±0.9 kJ/mol)

isomer: relative enthalpy (kJ/mol)
O=C[C@@H]1C[C@H](C(F)(F)F)CO1: 0.0
O=C[C@@H]1C[C@@H](C(F)(F)F)CO1: 0.0